## Conformers, calculated (gas phase, atoms numbered as in the SMILES, hydrogens last, machine-learned potential, ±0.004 eV)

### CC(=O)O/C=C\N(C)COc1ccccc1

conformer: shape | relative energy (eV)
- 1: C1-C2-O4-C5 179°; C2-O4-C5-C6 -170°; C5-C6-N7-C8 149°; C6-N7-C9-O10 71°; N7-C9-O10-C11 -157° | 0.000
- 2: C1-C2-O4-C5 178°; C2-O4-C5-C6 175°; C5-C6-N7-C8 -20°; C6-N7-C9-O10 75°; N7-C9-O10-C11 177° | 0.089
- 3: C1-C2-O4-C5 -179°; C2-O4-C5-C6 179°; C5-C6-N7-C8 -20°; C6-N7-C9-O10 76°; N7-C9-O10-C11 176° | 0.089

### CC(=O)O/C=C/N(C)C[N+](=O)[O-]

- 1: C1-C2-O4-C5 -179°; C2-O4-C5-C6 -178°; C5-C6-N7-C8 4°; C6-N7-C9-N10 -77°; N7-C9-N10-O11 -1° | 0.000
- 2: C1-C2-O4-C5 -178°; C2-O4-C5-C6 -178°; C5-C6-N7-C8 4°; C6-N7-C9-N10 -72°; N7-C9-N10-O11 94° | 0.039
- 3: C1-C2-O4-C5 -180°; C2-O4-C5-C6 -179°; C5-C6-N7-C8 -5°; C6-N7-C9-N10 71°; N7-C9-N10-O11 -95° | 0.040
- 4: C1-C2-O4-C5 -177°; C2-O4-C5-C6 -170°; C5-C6-N7-C8 150°; C6-N7-C9-N10 73°; N7-C9-N10-O11 -166° | 0.047

### CC(=O)O/C=C/N(C)C[Si](C)(C)C

- 1: C1-C2-O4-C5 179°; C2-O4-C5-C6 171°; C5-C6-N7-C8 -142°; C6-N7-C9-Si10 89°; N7-C9-Si10-C11 66° | 0.000
- 2: C1-C2-O4-C5 178°; C2-O4-C5-C6 -170°; C5-C6-N7-C8 142°; C6-N7-C9-Si10 -89°; N7-C9-Si10-C11 54° | 0.002
- 3: C1-C2-O4-C5 -178°; C2-O4-C5-C6 176°; C5-C6-N7-C8 8°; C6-N7-C9-Si10 139°; N7-C9-Si10-C11 -66° | 0.031

### CC(=O)O/C=C/N(C)Cc1ccc([N+](=O)[O-])cc1

- 1: C1-C2-O4-C5 -179°; C2-O4-C5-C6 -178°; C5-C6-N7-C8 -6°; C6-N7-C9-C10 -156°; N7-C9-C10-C11 41° | 0.000
- 2: C1-C2-O4-C5 178°; C2-O4-C5-C6 179°; C5-C6-N7-C8 -3°; C6-N7-C9-C10 73°; N7-C9-C10-C11 95° | 0.011
- 3: C1-C2-O4-C5 180°; C2-O4-C5-C6 -176°; C5-C6-N7-C8 -140°; C6-N7-C9-C10 73°; N7-C9-C10-C11 32° | 0.018
- 4: C1-C2-O4-C5 179°; C2-O4-C5-C6 176°; C5-C6-N7-C8 -5°; C6-N7-C9-C10 84°; N7-C9-C10-C11 122° | 0.020
- 5: C1-C2-O4-C5 -180°; C2-O4-C5-C6 177°; C5-C6-N7-C8 -6°; C6-N7-C9-C10 86°; N7-C9-C10-C11 -42° | 0.024

### CC(=O)O/C=C\N(C)Cc1ccc([N+](=O)[O-])cc1

- 1: C1-C2-O4-C5 -177°; C2-O4-C5-C6 135°; C5-C6-N7-C8 -152°; C6-N7-C9-C10 -78°; N7-C9-C10-C11 -165° | 0.000
- 2: C1-C2-O4-C5 176°; C2-O4-C5-C6 -161°; C5-C6-N7-C8 -150°; C6-N7-C9-C10 77°; N7-C9-C10-C11 9° | 0.014
- 3: C1-C2-O4-C5 -179°; C2-O4-C5-C6 -173°; C5-C6-N7-C8 172°; C6-N7-C9-C10 140°; N7-C9-C10-C11 143° | 0.038
- 4: C1-C2-O4-C5 -179°; C2-O4-C5-C6 177°; C5-C6-N7-C8 -17°; C6-N7-C9-C10 -151°; N7-C9-C10-C11 41° | 0.041

### CC(=O)OCN(C)/C=C/B(O)O

- 1: C1-C2-O4-C5 178°; C2-O4-C5-N6 -89°; O4-C5-N6-C7 -68°; C5-N6-C8-C9 -160°; C8-C9-B10-O11 164° | 0.000
- 2: C1-C2-O4-C5 179°; C2-O4-C5-N6 -179°; O4-C5-N6-C7 -72°; C5-N6-C8-C9 -162°; C8-C9-B10-O11 0° | 0.010